Conformers, calculated (gas phase, atoms numbered as in the SMILES, hydrogens last, ±0.004 eV)

CC(=O)NCOC(=O)c1cccc(N(C)C)c1:

| conformer | shape | energy above the lowest (eV) |
| --- | --- | --- |
| 1 | C1-C2-N4-C5 172°; C2-N4-C5-O6 -90°; N4-C5-O6-C7 -69°; C5-O6-C7-O8 1°; O6-C7-C9-C10 0° | 0.000 |
| 2 | C1-C2-N4-C5 173°; C2-N4-C5-O6 -90°; N4-C5-O6-C7 -69°; C5-O6-C7-O8 1°; O6-C7-C9-C10 -3° | 0.000 |
| 3 | C1-C2-N4-C5 173°; C2-N4-C5-O6 -89°; N4-C5-O6-C7 -69°; C5-O6-C7-O8 0°; O6-C7-C9-C10 177° | 0.001 |
| 4 | C1-C2-N4-C5 176°; C2-N4-C5-O6 -90°; N4-C5-O6-C7 -68°; C5-O6-C7-O8 1°; O6-C7-C9-C10 0° | 0.002 |
| 5 | C1-C2-N4-C5 -174°; C2-N4-C5-O6 87°; N4-C5-O6-C7 69°; C5-O6-C7-O8 0°; O6-C7-C9-C10 -174° | 0.003 |

O=S(=O)(NCS)c1cccc(CO)c1:

| conformer | shape | energy above the lowest (eV) |
| --- | --- | --- |
| 1 | O1-S2-N4-C5 -51°; S2-N4-C5-S6 173°; N4-C5-S6-H18 -64°; O1-S2-C7-C8 18°; C10-C11-C12-O13 -159° | 0.000 |
| 2 | O1-S2-N4-C5 -50°; S2-N4-C5-S6 174°; N4-C5-S6-H18 -65°; O1-S2-C7-C8 -155°; C10-C11-C12-O13 -117° | 0.007 |
| 3 | O1-S2-N4-C5 -29°; S2-N4-C5-S6 178°; N4-C5-S6-H18 64°; O1-S2-C7-C8 11°; C10-C11-C12-O13 20° | 0.056 |
| 4 | O1-S2-N4-C5 -31°; S2-N4-C5-S6 178°; N4-C5-S6-H18 62°; O1-S2-C7-C8 0°; C10-C11-C12-O13 115° | 0.057 |
| 5 | O1-S2-N4-C5 -29°; S2-N4-C5-S6 179°; N4-C5-S6-H18 63°; O1-S2-C7-C8 -162°; C10-C11-C12-O13 -145° | 0.062 |